Enthalpies of isomers, calculated (gas phase, 298.15 K, ±1.2 kJ/mol)

C12H13F3N2O2:

| isomer | relative enthalpy (kJ/mol) |
| --- | --- |
| FC(F)(F)Oc1ncc(N/C=C\[C@]23CCC[C@H]2C3)o1 | 0.0 |
| FC(F)(F)Oc1ncc(N/C=C/[C@]23CCC[C@H]2C3)o1 | 2.7 |

C13H25BO4S:

| isomer | relative enthalpy (kJ/mol) |
| --- | --- |
| CS[C@H]1CC[C@H]1OC[C@@H]1COCCC[C@H](B(O)O)C1 | 0.0 |
| CS[C@H]1CC[C@H]1OC[C@H]1COCCC[C@@H](B(O)O)C1 | 2.4 |
| CS[C@H]1CC[C@H]1OC[C@H]1COCCC[C@H](B(O)O)C1 | 7.6 |
| CS[C@H]1CC[C@H]1OC[C@@H]1COCCC[C@@H](B(O)O)C1 | 9.3 |